Bond strengths of C=CC=CCCN (calculated, isolated molecules, 298.15 K, ±0.019 eV)

bond,radicals formed,bond dissociation enthalpy (eV)
C-C,[CH2]C=CC=C + [CH2]N,2.731
C-H,C=CC=C[CH]CN + [H],3.539
C-N,[CH2]CC=CC=C + [NH2],3.748
C-H,C=CC=CC[CH]N + [H],4.026
N-H,C=CC=CCC[NH] + [H],4.344
C-H,C=[C]C=CCCN + [H],4.408
C-C,[CH]=CC=C + [CH2]CN,4.450
C-H,C=C[C]=CCCN + [H],4.467
C-H,C=CC=[C]CCN + [H],4.714
C-H,[CH]=CC=CCCN + [H],4.849
C-C,[CH]=C + [CH]=CCCN,5.039